Conformers, calculated (isolated molecules, atoms numbered as in the SMILES, hydrogens last, machine-learned potential, ±0.4 kJ/mol):

**CC(=O)N[C@]1(C)CCC[C@H](S(=O)(=O)NC=O)[C@H]1Cl**

| conformer | shape | relative energy (kJ/mol) |
| --- | --- | --- |
| 1 | C1-C2-N4-C5 -170°; C2-N4-C5-C6 59°; C9-C10-S11-O12 -86°; C10-S11-N14-C15 -94°; S11-N14-C15-O16 174°; N4 on C5 equatorial; C6 on C5 axial; S11 on C10 equatorial; Cl18 on C17 equatorial | 0.0 |
| 2 | C1-C2-N4-C5 172°; C2-N4-C5-C6 -176°; C9-C10-S11-O12 47°; C10-S11-N14-C15 -55°; S11-N14-C15-O16 -2°; N4 on C5 equatorial; C6 on C5 axial; S11 on C10 equatorial; Cl18 on C17 equatorial | 2.2 |
| 3 | C1-C2-N4-C5 168°; C2-N4-C5-C6 -175°; C9-C10-S11-O12 155°; C10-S11-N14-C15 63°; S11-N14-C15-O16 -14°; N4 on C5 equatorial; C6 on C5 axial; S11 on C10 equatorial; Cl18 on C17 equatorial | 14.2 |
| 4 | C1-C2-N4-C5 -178°; C2-N4-C5-C6 180°; C9-C10-S11-O12 88°; C10-S11-N14-C15 -92°; S11-N14-C15-O16 173°; hydrogen bond N14-H···O3 1.95 Å | 16.4 |

**CC(=O)N[C@]1(C)CCC[C@@H](S(=O)(=O)NC=O)[C@H]1Cl**

| conformer | shape | relative energy (kJ/mol) |
| --- | --- | --- |
| 1 | C1-C2-N4-C5 178°; C2-N4-C5-C6 -66°; C9-C10-S11-O12 -56°; C10-S11-N14-C15 59°; S11-N14-C15-O16 -1°; N4 on C5 axial; C6 on C5 equatorial; S11 on C10 equatorial; Cl18 on C17 axial | 0.0 |
| 2 | C1-C2-N4-C5 171°; C2-N4-C5-C6 -71°; C9-C10-S11-O12 -83°; C10-S11-N14-C15 -101°; S11-N14-C15-O16 178°; N4 on C5 axial; C6 on C5 equatorial; S11 on C10 equatorial; Cl18 on C17 axial | 3.4 |
| 3 | C1-C2-N4-C5 172°; C2-N4-C5-C6 -58°; C9-C10-S11-O12 164°; C10-S11-N14-C15 -81°; S11-N14-C15-O16 8°; N4 on C5 axial; C6 on C5 equatorial; S11 on C10 equatorial; Cl18 on C17 axial | 12.6 |
| 4 | C1-C2-N4-C5 -23°; C2-N4-C5-C6 -58°; C9-C10-S11-O12 166°; C10-S11-N14-C15 -93°; S11-N14-C15-O16 173°; N4 on C5 axial; C6 on C5 equatorial; S11 on C10 equatorial; Cl18 on C17 axial | 18.4 |
| 5 | C1-C2-N4-C5 179°; C2-N4-C5-C6 176°; C9-C10-S11-O12 167°; C10-S11-N14-C15 -94°; S11-N14-C15-O16 174° | 22.0 |

**CC(=O)N[C@]1(C)CCC[C@@H](S(=O)(=O)NC=O)[C@@H]1Cl**

| conformer | shape | relative energy (kJ/mol) |
| --- | --- | --- |
| 1 | C1-C2-N4-C5 -173°; C2-N4-C5-C6 -67°; C9-C10-S11-O12 168°; C10-S11-N14-C15 -66°; S11-N14-C15-O16 12°; N4 on C5 equatorial; C6 on C5 axial; S11 on C10 axial; Cl18 on C17 axial | 0.0 |
| 2 | C1-C2-N4-C5 -171°; C2-N4-C5-C6 67°; C9-C10-S11-O12 76°; C10-S11-N14-C15 -103°; S11-N14-C15-O16 -178° | 2.1 |
| 3 | C1-C2-N4-C5 176°; C2-N4-C5-C6 63°; C9-C10-S11-O12 -73°; C10-S11-N14-C15 -91°; S11-N14-C15-O16 -179°; N4 on C5 equatorial; C6 on C5 axial; S11 on C10 axial; Cl18 on C17 axial | 7.4 |
| 4 | C1-C2-N4-C5 -174°; C2-N4-C5-C6 -67°; C9-C10-S11-O12 -60°; C10-S11-N14-C15 -100°; S11-N14-C15-O16 -173° | 7.9 |
| 5 | C1-C2-N4-C5 -177°; C2-N4-C5-C6 -66°; C9-C10-S11-O12 75°; C10-S11-N14-C15 -100°; S11-N14-C15-O16 -174° | 8.2 |

**CSC[P@](C)c1cc(C#Cc2csnn2)cnn1**

| conformer | shape | relative energy (kJ/mol) |
| --- | --- | --- |
| 1 | C1-S2-C3-P4 73°; S2-C3-P4-C5 174°; C3-P4-C6-C7 -111° | 0.0 |
| 2 | C1-S2-C3-P4 74°; S2-C3-P4-C5 176°; C3-P4-C6-C7 -101° | 0.5 |
| 3 | C1-S2-C3-P4 152°; S2-C3-P4-C5 45°; C3-P4-C6-C7 131° | 1.7 |
| 4 | C1-S2-C3-P4 180°; S2-C3-P4-C5 54°; C3-P4-C6-C7 -48° | 2.9 |
| 5 | C1-S2-C3-P4 123°; S2-C3-P4-C5 50°; C3-P4-C6-C7 135° | 4.3 |

**C#CCC(=O)OCS(C)(=O)=O**

| conformer | shape | relative energy (kJ/mol) |
| --- | --- | --- |
| 1 | C2-C3-C4-O5 104°; C3-C4-O6-C7 175°; C4-O6-C7-S8 -99°; O6-C7-S8-C9 60° | 0.0 |
| 2 | C2-C3-C4-O5 1°; C3-C4-O6-C7 -179°; C4-O6-C7-S8 -95°; O6-C7-S8-C9 72° | 0.7 |
| 3 | C2-C3-C4-O5 -3°; C3-C4-O6-C7 179°; C4-O6-C7-S8 91°; O6-C7-S8-C9 -79° | 0.7 |
| 4 | C2-C3-C4-O5 119°; C3-C4-O6-C7 -176°; C4-O6-C7-S8 76°; O6-C7-S8-C9 -107° | 1.4 |
| 5 | C2-C3-C4-O5 -139°; C3-C4-O6-C7 169°; C4-O6-C7-S8 -99°; O6-C7-S8-C9 -65° | 1.8 |

**OCCOc1ccncc1**

| conformer | shape | relative energy (kJ/mol) |
| --- | --- | --- |
| 1 | H11-O1-C2-C3 58°; O1-C2-C3-O4 -64°; C2-C3-O4-C5 177°; C3-O4-C5-C6 2° | 0.0 |
| 2 | H11-O1-C2-C3 55°; O1-C2-C3-O4 -61°; C2-C3-O4-C5 -82°; C3-O4-C5-C6 -1° | 6.3 |
| 3 | H11-O1-C2-C3 -179°; O1-C2-C3-O4 -180°; C2-C3-O4-C5 -180°; C3-O4-C5-C6 0° | 8.1 |
| 4 | H11-O1-C2-C3 76°; O1-C2-C3-O4 180°; C2-C3-O4-C5 180°; C3-O4-C5-C6 -178° | 9.2 |